One bond to hydrogen stretched or pressed: calculated positions (Å) and forces (eV/Å, ±0.009); atoms in the order of the SMILES, hydrogens last

| molecule | bond | relaxed length (Å) | length (Å) | force on H, away from its neighbour (eV/Å) | energy above the relaxed shape (eV) |
| --- | --- | --- | --- | --- | --- |
| CS(=O)(=O)CN(C=O)CS(C)(=O)=O | C11–H23 | 1.086 | 0.956 | 6.550 | 0.376 |
| FC(F)(F)O/C(=C/c1ccccc1)C1CC1 | C15–H25 | 1.078 | 1.294 | -4.249 | 0.562 |
| CO/C(CSC)=N/CC1CC1 | C8–H21 | 1.095 | 1.007 | 3.571 | 0.142 |
| O=C(O)CC(=O)Br | C4–H9 | 1.088 | 1.415 | -4.581 | 1.008 |
| CC#C/C(COC)=N/O | C5–H13 | 1.096 | 1.425 | -4.129 | 0.932 |
| C/N=C(\C)C1CCC1 | C5–H15 | 1.093 | 1.204 | -2.539 | 0.155 |
| Cc1ccc([C@@H]2C=C(c3ccc(F)cc3)C2)cc1 | C16–H30 | 1.092 | 1.419 | -4.344 | 0.972 |

**CS(=O)(=O)CN(C=O)CS(C)(=O)=O**

Positions:
C1 0.547 0.626 2.767
S2 0.656 -0.846 1.808
O3 1.518 -1.762 2.497
O4 -0.666 -1.253 1.423
C5 1.556 -0.390 0.275
N6 0.790 -0.580 -0.922
C7 0.366 -1.843 -1.266
O8 -0.349 -2.075 -2.212
C9 0.405 0.519 -1.762
S10 -0.970 1.483 -1.135
C11 -2.290 0.329 -0.995
O12 -1.278 2.457 -2.137
O13 -0.595 1.915 0.187
H14 -0.034 1.363 2.223
H15 0.051 0.325 3.688
H16 1.554 0.973 2.985
H17 1.860 0.651 0.358
H18 2.432 -1.036 0.303
H19 0.756 -2.618 -0.595
H20 0.121 0.134 -2.738
H21 1.210 1.248 -1.865
H22 -3.149 0.913 -0.670
H23 -2.447 -0.064 -1.852
H24 -2.025 -0.417 -0.250

Forces:
C1 -0.001 0.010 0.016
S2 0.041 -0.023 0.016
O3 -0.014 0.020 -0.011
O4 -0.021 -0.004 -0.007
C5 0.004 0.040 -0.001
N6 -0.007 -0.020 -0.002
C7 0.006 0.040 -0.007
O8 -0.014 -0.003 -0.006
C9 0.009 0.000 -0.008
S10 0.029 0.007 0.139
C11 1.037 2.573 5.669
O12 -0.020 0.000 -0.027
O13 0.010 0.011 -0.021
H14 0.005 -0.007 0.000
H15 -0.002 0.004 -0.007
H16 -0.004 -0.003 -0.004
H17 -0.006 -0.021 0.000
H18 0.003 -0.008 0.001
H19 0.006 -0.014 0.015
H20 -0.003 -0.002 0.000
H21 -0.009 -0.003 0.001
H22 0.044 0.011 0.070
H23 -1.091 -2.681 -5.876
H24 -0.001 0.077 0.048

**FC(F)(F)O/C(=C/c1ccccc1)C1CC1**

Positions:
F1 -2.575 1.149 -1.888
C2 -1.586 1.981 -2.219
F3 -1.672 3.033 -1.403
F4 -1.793 2.409 -3.453
O5 -0.381 1.388 -2.192
C6 -0.059 0.591 -1.075
C7 0.017 1.148 0.138
C8 0.310 0.432 1.388
C9 1.120 1.047 2.347
C10 1.417 0.408 3.544
C11 0.894 -0.854 3.810
C12 0.065 -1.464 2.876
C13 -0.229 -0.826 1.677
C14 0.266 -0.790 -1.460
C15 0.739 -1.091 -2.862
C16 -0.617 -1.546 -2.424
H17 -0.133 2.216 0.213
H18 1.524 2.030 2.146
H19 2.051 0.896 4.270
H20 1.120 -1.351 4.742
H21 -0.366 -2.433 3.084
H22 -0.902 -1.291 0.970
H23 0.723 -1.365 -0.671
H24 1.519 -1.830 -2.955
H25 0.799 -0.103 -3.695
H26 -0.770 -2.596 -2.226
H27 -1.472 -1.023 -2.824

Forces:
F1 -0.009 0.000 -0.001
C2 0.019 -0.008 0.012
F3 -0.008 0.008 0.000
F4 -0.003 0.006 0.002
O5 -0.028 0.017 0.048
C6 -0.009 0.001 -0.071
C7 -0.005 0.025 0.050
C8 -0.021 -0.014 -0.020
C9 0.009 -0.022 0.022
C10 -0.024 0.000 -0.021
C11 0.003 -0.008 0.011
C12 -0.014 0.009 -0.025
C13 0.022 0.014 0.021
C14 0.018 0.123 -0.071
C15 0.097 2.944 -2.438
C16 -0.012 0.083 -0.121
H17 0.002 -0.015 -0.002
H18 0.012 0.017 -0.005
H19 0.014 0.006 0.011
H20 0.004 0.004 0.000
H21 0.006 -0.001 0.005
H22 -0.009 -0.003 -0.006
H23 0.031 0.004 -0.006
H24 0.054 0.096 -0.120
H25 -0.164 -3.262 2.718
H26 0.008 -0.011 -0.022
H27 0.011 -0.013 0.030

**CO/C(CSC)=N/CC1CC1**

Positions:
C1 0.211 2.417 -0.993
O2 1.269 1.706 -0.356
C3 1.023 0.398 -0.114
C4 2.188 -0.231 0.591
S5 1.936 -0.356 2.380
C6 1.828 1.394 2.792
N7 -0.075 -0.130 -0.453
C8 -0.297 -1.535 -0.157
C9 -1.624 -1.997 -0.707
C10 -2.806 -1.077 -0.702
C11 -2.141 -1.448 -2.001
H12 0.568 3.435 -1.101
H13 -0.691 2.386 -0.385
H14 -0.012 1.980 -1.964
H15 3.093 0.341 0.390
H16 2.330 -1.253 0.248
H17 1.760 1.451 3.875
H18 2.719 1.922 2.459
H19 0.945 1.850 2.352
H20 0.499 -2.150 -0.593
H21 -0.276 -1.682 0.839
H22 -1.832 -3.042 -0.514
H23 -3.777 -1.496 -0.487
H24 -2.637 -0.072 -0.343
H25 -2.661 -2.118 -2.669
H26 -1.547 -0.681 -2.474

Forces:
C1 0.001 -0.016 -0.002
O2 0.015 0.014 0.006
C3 -0.077 -0.003 -0.019
C4 0.048 0.023 0.013
S5 -0.006 0.006 -0.004
C6 -0.003 -0.002 -0.030
N7 0.044 0.092 -0.066
C8 -0.033 0.442 -3.322
C9 -0.004 -0.041 -0.066
C10 -0.023 0.039 0.018
C11 -0.006 -0.004 -0.013
H12 0.005 0.005 -0.001
H13 -0.004 0.001 0.003
H14 -0.002 0.001 0.001
H15 -0.017 -0.013 0.000
H16 0.003 -0.021 -0.007
H17 -0.003 0.000 0.019
H18 -0.009 -0.006 0.007
H19 0.013 -0.007 0.004
H20 -0.008 0.002 -0.072
H21 0.060 -0.508 3.534
H22 0.004 0.018 -0.002
H23 0.012 0.004 0.001
H24 -0.008 -0.025 -0.013
H25 0.002 0.005 0.007
H26 -0.002 -0.007 0.003

**O=C(O)CC(=O)Br**

Positions:
O1 1.191 -1.506 0.914
C2 0.933 -0.594 0.180
O3 1.502 -0.412 -1.022
C4 -0.071 0.493 0.476
C5 -1.367 0.235 -0.251
O6 -1.629 -0.680 -0.948
Br7 -2.675 1.642 0.108
H8 2.094 -1.161 -1.168
H9 0.413 1.760 0.074
H10 -0.279 0.518 1.544

Forces:
O1 -0.068 0.012 0.078
C2 0.147 0.283 -0.229
O3 0.017 -0.054 0.009
C4 1.277 3.319 -1.081
C5 0.106 0.394 -0.017
O6 0.042 -0.073 -0.009
Br7 -0.026 -0.036 0.005
H8 -0.011 -0.003 -0.005
H9 -1.583 -4.098 1.297
H10 0.096 0.255 -0.047

**CC#C/C(COC)=N/O**

Positions:
C1 2.760 -0.786 -2.225
C2 1.940 -0.555 -1.043
C3 1.264 -0.362 -0.063
C4 0.431 -0.125 1.068
C5 -1.006 0.285 0.892
O6 -1.314 0.369 -0.473
C7 -2.654 0.758 -0.662
N8 0.961 -0.276 2.231
O9 0.009 -0.001 3.225
H10 3.217 -1.772 -2.189
H11 3.554 -0.045 -2.290
H12 2.155 -0.720 -3.128
H13 -1.837 -0.666 1.552
H14 -1.162 1.247 1.395
H15 -3.343 0.034 -0.215
H16 -2.845 1.742 -0.221
H17 -2.828 0.806 -1.732
H18 0.509 -0.155 4.029

Forces:
C1 -0.023 0.006 -0.001
C2 0.017 0.003 -0.030
C3 -0.038 -0.017 0.010
C4 -0.312 -0.174 0.029
C5 -1.856 -2.210 1.009
O6 0.012 -0.196 0.664
C7 -0.100 0.104 -0.045
N8 -0.041 0.065 0.131
O9 0.061 -0.027 -0.060
H10 0.004 -0.015 0.001
H11 0.011 0.010 -0.002
H12 0.006 -0.002 0.007
H13 2.410 2.781 -1.874
H14 -0.265 -0.278 0.131
H15 0.062 -0.017 0.017
H16 0.000 -0.035 -0.004
H17 0.020 0.002 -0.009
H18 0.033 0.000 0.023

**C/N=C(\C)C1CCC1**

Positions:
C1 -2.533 -0.181 1.421
N2 -1.604 -0.225 0.302
C3 -0.509 0.415 0.419
C4 -0.105 1.206 1.639
C5 0.490 0.364 -0.692
C6 0.244 -0.547 -1.907
C7 1.746 -0.906 -1.889
C8 1.806 -0.422 -0.424
H9 -2.822 0.843 1.673
H10 -3.430 -0.734 1.158
H11 -2.101 -0.635 2.316
H12 -0.002 0.549 2.503
H13 0.842 1.716 1.480
H14 -0.864 1.948 1.889
H15 0.762 1.485 -1.036
H16 -0.165 -0.089 -2.803
H17 -0.383 -1.387 -1.616
H18 2.023 -1.939 -2.088
H19 2.323 -0.253 -2.543
H20 1.623 -1.241 0.271
H21 2.682 0.137 -0.102

Forces:
C1 0.019 -0.034 0.005
N2 -0.002 0.010 -0.020
C3 0.036 0.116 -0.012
C4 -0.014 -0.012 0.001
C5 0.519 2.080 -0.651
C6 0.043 0.092 -0.010
C7 0.020 0.016 -0.024
C8 0.016 0.109 -0.057
H9 0.001 0.008 -0.004
H10 -0.004 -0.001 0.001
H11 -0.005 0.015 -0.009
H12 -0.008 0.002 0.007
H13 0.014 0.004 -0.002
H14 0.012 -0.004 -0.007
H15 -0.589 -2.359 0.732
H16 -0.003 -0.011 -0.010
H17 -0.009 0.006 0.019
H18 -0.005 -0.007 0.002
H19 -0.016 -0.007 0.020
H20 -0.019 -0.009 0.016
H21 -0.005 -0.014 0.003

**Cc1ccc([C@@H]2C=C(c3ccc(F)cc3)C2)cc1**

Positions:
C1 -2.421 -4.971 1.063
C2 -1.568 -3.737 1.142
C3 -1.836 -2.636 0.324
C4 -1.049 -1.495 0.378
C5 0.039 -1.417 1.251
C6 0.917 -0.199 1.278
C7 0.245 1.154 1.146
C8 0.868 1.473 -0.005
C9 0.853 2.615 -0.908
C10 1.578 2.570 -2.101
C11 1.565 3.640 -2.988
C12 0.817 4.754 -2.662
F13 0.797 5.795 -3.512
C14 0.089 4.841 -1.486
C15 0.113 3.765 -0.613
C16 1.634 0.168 -0.073
C17 0.302 -2.509 2.070
C18 -0.490 -3.654 2.017
H19 -2.308 -5.462 0.096
H20 -3.476 -4.726 1.184
H21 -2.148 -5.687 1.836
H22 -2.674 -2.674 -0.362
H23 -1.280 -0.651 -0.260
H24 1.614 -0.265 2.115
H25 -0.487 1.654 1.767
H26 2.155 1.687 -2.337
H27 2.119 3.617 -3.915
H28 -0.478 5.735 -1.273
H29 -0.448 3.816 0.311
H30 3.047 0.274 0.009
H31 1.364 -0.492 -0.896
H32 1.137 -2.468 2.761
H33 -0.267 -4.490 2.666

Forces:
C1 -0.017 -0.013 0.006
C2 0.000 0.014 -0.014
C3 -0.001 -0.013 0.007
C4 -0.008 0.015 -0.021
C5 0.020 0.012 -0.016
C6 0.173 -0.012 0.103
C7 0.068 -0.098 -0.025
C8 0.320 0.019 -0.070
C9 0.012 0.008 -0.019
C10 -0.006 -0.019 0.016
C11 0.005 -0.008 -0.002
C12 0.011 0.041 -0.026
F13 -0.005 -0.032 0.029
C14 -0.021 0.028 -0.001
C15 -0.004 -0.025 0.018
C16 3.419 0.460 0.383
C17 0.044 -0.017 0.042
C18 -0.018 0.012 -0.011
H19 0.003 0.002 0.000
H20 0.006 -0.001 0.002
H21 0.001 0.008 -0.002
H22 0.000 -0.002 0.005
H23 0.000 -0.002 -0.002
H24 -0.001 0.003 -0.005
H25 -0.027 -0.026 -0.031
H26 0.007 -0.002 0.007
H27 0.003 0.004 -0.002
H28 0.009 -0.009 -0.003
H29 0.001 0.000 -0.008
H30 -4.320 -0.341 -0.317
H31 0.332 -0.004 -0.027
H32 -0.016 0.002 -0.020
H33 0.009 -0.004 0.006